Bond dissociation enthalpies (calculated, isolated molecules, 298.15 K, ±1.9 kJ/mol):

CSSCC(=O)O:

{"bond": "O-H", "radicals_formed": "CSSCC([O])=O + [H] (hydrogen atom)", "bond_dissociation_enthalpy_kj_per_mol": 455.6}
{"bond": "C-O", "radicals_formed": "CSSC[C]=O + [OH] (hydroxyl radical)", "bond_dissociation_enthalpy_kj_per_mol": 451.7}
{"bond": "C-H", "radicals_formed": "[CH2]SSCC(=O)O + [H] (hydrogen atom)", "bond_dissociation_enthalpy_kj_per_mol": 401.9}
{"bond": "C-H", "radicals_formed": "CSS[CH]C(=O)O + [H] (hydrogen atom)", "bond_dissociation_enthalpy_kj_per_mol": 367.4}
{"bond": "C-C", "radicals_formed": "[CH2]SSC + O=[C]O", "bond_dissociation_enthalpy_kj_per_mol": 355.8}
{"bond": "S-S", "radicals_formed": "C[S] + O=C(O)C[S]", "bond_dissociation_enthalpy_kj_per_mol": 274.4}
{"bond": "C-S", "radicals_formed": "[CH3] (methyl radical) + O=C(O)CS[S]", "bond_dissociation_enthalpy_kj_per_mol": 254.1}
{"bond": "C-S", "radicals_formed": "CS[S] + [CH2]C(=O)O", "bond_dissociation_enthalpy_kj_per_mol": 222.1}

CSSCC(C)(C)C:

{"bond": "C-H", "radicals_formed": "[CH2]C(C)(C)CSSC + [H] (hydrogen atom)", "bond_dissociation_enthalpy_kj_per_mol": 428.9}
{"bond": "C-H", "radicals_formed": "[CH2]SSCC(C)(C)C + [H] (hydrogen atom)", "bond_dissociation_enthalpy_kj_per_mol": 398.2}
{"bond": "C-H", "radicals_formed": "CSS[CH]C(C)(C)C + [H] (hydrogen atom)", "bond_dissociation_enthalpy_kj_per_mol": 397.2}
{"bond": "C-C", "radicals_formed": "CSSC[C](C)C + [CH3] (methyl radical)", "bond_dissociation_enthalpy_kj_per_mol": 355.8}
{"bond": "C-C", "radicals_formed": "[CH2]SSC + C[C](C)C (tert-butyl radical)", "bond_dissociation_enthalpy_kj_per_mol": 339.7}
{"bond": "S-S", "radicals_formed": "C[S] + CC(C)(C)C[S]", "bond_dissociation_enthalpy_kj_per_mol": 266.0}
{"bond": "C-S", "radicals_formed": "CS[S] + [CH2]C(C)(C)C", "bond_dissociation_enthalpy_kj_per_mol": 248.2}
{"bond": "C-S", "radicals_formed": "[CH3] (methyl radical) + CC(C)(C)CS[S]", "bond_dissociation_enthalpy_kj_per_mol": 244.8}